Calculated electron affinities of radicals (isolated molecules, 298.15 K, ±0.5 kcal/mol)

| radical | anion | electron affinity (kcal/mol) |
| --- | --- | --- |
| [O]Nc1ccc(O)nc1 | [O-]Nc1ccc(O)nc1 | 25.8 |
| O[N]c1ccc(O)nc1 | O[N-]c1ccc(O)nc1 | 30.8 |
| CS[C](O)C(=O)OCCO | CS[C-](O)C(=O)OCCO | 43.5 |
| [O]c1ccc(NO)cn1 | [O-]c1ccc(NO)cn1 | 59.3 |
| CSC(O)C(=O)OCC[O] | CSC(O)C(=O)OCC[O-] | 60.2 |
| CCC1=C[N]c2cc(C(=O)O)ccc21 | CCc1c[n-]c2cc(C(=O)O)ccc12 | 63.9 |
| O=C([N]c1ccccc1)Nc1ncn[nH]1 | O=C([N-]c1ccccc1)Nc1ncn[nH]1 | 75.8 |
| O=C([N]c1ncn[nH]1)Nc1ccccc1 | O=C([N-]c1ncn[nH]1)Nc1ccccc1 | 76.9 |
| CCc1c[nH]c2cc(C([O])=O)ccc12 | CCc1c[nH]c2cc(C(=O)[O-])ccc12 | 80.0 |
| O=C(NC1=NC=N[N]1)Nc1ccccc1 | O=C(Nc1ccccc1)Nc1ncn[n-]1 | 82.4 |